Calculated tautomers (isolated molecules, 298.15 K, machine-learned potential, ±0.5 kcal/mol)

tautomer A: tautomer B, ΔH (A to B) (kcal/mol), ΔG (A to B) (kcal/mol), B at equilibrium (%)
NCC1CCC(=[N+]([O-])O)C1: NCC1CCC([N+](=O)[O-])C1, -10.0, -9.3, >99
OC(O)=C1CCC(=C(O)O)C1: O=C(O)C1CCC(C(=O)O)C1, -50.0, -48.5, >99
O=C(O)C1CCC(=C(O)O)C1: O=C(O)C1CCC(C(=O)O)C1, -24.4, -23.9, >99
OC(O)=C1CCC(c2ccccc2)C1: O=C(O)C1CCC(c2ccccc2)C1, -24.7, -23.7, >99
[O-][N+](O)=C1CCC(CO)C1: O=[N+]([O-])C1CCC(CO)C1, -10.2, -8.9, >99